# Calculated vibrations (gas phase, harmonic)

## NC/N=C\c1ccco1, C6H8N2O

Harmonic vibrations (cm^-1): 37, 145, 153, 188, 276, 288, 370, 496, 606, 608, 666, 766, 779, 831, 880, 891, 897, 901, 957, 971, 1004, 1048, 1120, 1167, 1177, 1218, 1224, 1274, 1384, 1396, 1402, 1437, 1487, 1520, 1608, 1672, 1676, 3008, 3058, 3127, 3266, 3289, 3296, 3506, 3587
Zero-point energy: 86.7 kcal/mol
Entropy at 298.15 K (vibrations below 60 cm^-1 counted as 60): 374.1 J/(mol K)
Rotational constants (GHz): 4.908, 0.882, 0.754

## N#C[C@H]1CCC[C@@H](CN)C1, C8H14N2

Harmonic vibrations (cm^-1): 91, 109, 125, 146, 223, 244, 253, 321, 363, 391, 427, 478, 519, 537, 554, 797, 842, 854, 871, 888, 920, 952, 975, 997, 1064, 1073, 1093, 1106, 1122, 1148, 1169, 1207, 1230, 1281, 1290, 1304, 1317, 1334, 1347, 1364, 1386, 1393, 1395, 1410, 1432, 1489, 1491, 1497, 1508, 1513, 1666, 2289, 2967, 3010, 3015, 3025, 3028, 3035, 3045, 3069, 3075, 3086, 3091, 3098, 3515, 3597
Zero-point energy: 135.0 kcal/mol
Entropy at 298.15 K (vibrations below 60 cm^-1 counted as 60): 408.7 J/(mol K)
Rotational constants (GHz): 1.878, 0.902, 0.641